Geometry and vibrations (computed, gas phase, Å, at the energy minimum)

**C[S@](=O)N(C#N)C(=O)O, C3H4N2O3S**

13
C[S@](=O)N(C#N)C(=O)O C3H4N2O3S
C 0.33 1.84 -0.85
S 1.10 0.26 -0.54
O 1.21 -0.40 -1.83
N -0.29 -0.40 0.33
C -1.54 -0.13 -0.10
N -2.58 0.19 -0.52
C -0.14 -1.49 1.20
O -1.05 -2.10 1.67
O 1.16 -1.72 1.41
H 1.09 2.43 -1.37
H -0.54 1.70 -1.49
H 0.05 2.31 0.09
H 1.20 -2.49 2.00

Harmonic vibrations (cm^-1): 46, 72, 112, 150, 188, 232, 289, 332, 393, 434, 505, 508, 525, 540, 701, 713, 768, 959, 963, 1010, 1133, 1203, 1247, 1343, 1418, 1454, 1466, 1845, 2292, 3051, 3163, 3167, 3800
Zero-point energy: 215 kJ/mol
Entropy at 298.15 K (vibrations below 60 cm^-1 counted as 60): 406.5 J/(mol K)
Rotational constants (GHz): 1.935, 1.325, 0.905

**C[S@](=O)N(C(=O)O)C(=O)O, C3H5NO5S**

15
C[S@](=O)N(C(=O)O)C(=O)O C3H5NO5S
C 0.70 1.61 1.09
S 1.45 0.29 0.14
O 1.81 0.91 -1.16
N -0.02 -0.61 -0.19
C -0.35 -1.44 0.92
O 0.31 -1.34 1.92
O -1.37 -2.25 0.76
C -0.79 -0.52 -1.36
O -1.77 -1.22 -1.51
O -0.41 0.35 -2.26
H 1.51 2.29 1.34
H -0.04 2.10 0.46
H 0.26 1.18 1.99
H -1.76 -2.09 -0.13
H 0.47 0.74 -2.02

Harmonic vibrations (cm^-1): 66, 96, 120, 157, 215, 251, 310, 328, 353, 396, 456, 476, 499, 686, 702, 766, 782, 788, 868, 886, 957, 978, 1022, 1089, 1132, 1257, 1323, 1336, 1453, 1468, 1490, 1517, 1771, 1843, 3051, 3159, 3178, 3192, 3278
Zero-point energy: 261 kJ/mol
Entropy at 298.15 K (vibrations below 60 cm^-1 counted as 60): 407.4 J/(mol K)
Rotational constants (GHz): 1.549, 1.225, 0.770